Conformers, calculated (gas phase, atoms numbered as in the SMILES, hydrogens last, ±0.1 kcal/mol):

c1ncc2c(n1)[C@@H]1NCCC[C@@H]21

| conformer | shape | ΔE (kcal/mol) |
| --- | --- | --- |
| 1 | differs in other angles | 0.00 |
| 2 | differs in other angles | 1.77 |

c1ncc2c(n1)[C@@H]1NCCC[C@H]21

| conformer | shape | ΔE (kcal/mol) |
| --- | --- | --- |
| 1 | differs in other angles | 0.00 |
| 2 | differs in other angles | 1.59 |
| 3 | differs in other angles | 2.65 |

O=CCS(=O)(=O)O

| conformer | shape | ΔE (kcal/mol) |
| --- | --- | --- |
| 1 | O1-C2-C3-S4 21°; C2-C3-S4-O5 -167°; C3-S4-O7-H11 61°; hydrogen bond O7-H···O1 1.95 Å | 0.00 |
| 2 | O1-C2-C3-S4 133°; C2-C3-S4-O5 53°; C3-S4-O7-H11 -100° | 2.22 |
| 3 | O1-C2-C3-S4 137°; C2-C3-S4-O5 -71°; C3-S4-O7-H11 107° | 3.00 |
| 4 | O1-C2-C3-S4 -142°; C2-C3-S4-O5 -176°; C3-S4-O7-H11 -106° | 3.13 |
| 5 | O1-C2-C3-S4 -4°; C2-C3-S4-O5 70°; C3-S4-O7-H11 -108° | 5.32 |

CP(C)[C@@H]1CCCSCC1

| conformer | shape | ΔE (kcal/mol) |
| --- | --- | --- |
| 1 | C1-P2-C4-C5 -174° | 0.00 |
| 2 | C1-P2-C4-C5 -58° | 0.84 |
| 3 | C1-P2-C4-C5 -161° | 2.14 |
| 4 | C1-P2-C4-C5 -60° | 2.16 |
| 5 | C1-P2-C4-C5 -41° | 3.17 |

CC(C)C[C@@H](C=O)c1ccco1

| conformer | shape | ΔE (kcal/mol) |
| --- | --- | --- |
| 1 | C1-C2-C4-C5 -61°; C2-C4-C5-C6 -179°; C4-C5-C6-O7 -6°; C4-C5-C8-C9 123° | 0.00 |
| 2 | C1-C2-C4-C5 -60°; C2-C4-C5-C6 -178°; C4-C5-C6-O7 -102°; C4-C5-C8-C9 130° | 0.25 |
| 3 | C1-C2-C4-C5 58°; C2-C4-C5-C6 58°; C4-C5-C6-O7 -113°; C4-C5-C8-C9 131° | 0.80 |
| 4 | C1-C2-C4-C5 -51°; C2-C4-C5-C6 174°; C4-C5-C6-O7 -5°; C4-C5-C8-C9 128° | 1.41 |
| 5 | C1-C2-C4-C5 -175°; C2-C4-C5-C6 157°; C4-C5-C6-O7 -1°; C4-C5-C8-C9 -51° | 1.44 |

COC(=O)[C@@H]1CCN(CN)C1

| conformer | shape | ΔE (kcal/mol) |
| --- | --- | --- |
| 1 | C1-O2-C3-O4 1°; O2-C3-C5-C6 -169°; C7-N8-C9-N10 69°; N8-C9-N10-H22 -67° | 0.00 |
| 2 | C1-O2-C3-O4 1°; O2-C3-C5-C6 -170°; C7-N8-C9-N10 174°; N8-C9-N10-H22 67° | 0.04 |
| 3 | C1-O2-C3-O4 -1°; O2-C3-C5-C6 -95°; C7-N8-C9-N10 70°; N8-C9-N10-H22 51° | 0.44 |
| 4 | C1-O2-C3-O4 1°; O2-C3-C5-C6 -170°; C7-N8-C9-N10 176°; N8-C9-N10-H22 172° | 0.59 |
| 5 | C1-O2-C3-O4 0°; O2-C3-C5-C6 -167°; C7-N8-C9-N10 -61°; N8-C9-N10-H22 60° | 0.60 |